# Proton affinities (calculated, isolated molecules, 298.15 K, from a machine-learned potential, ±2 kJ/mol)

## Cc1ccc(C(C)C)nc1

ion formed	atom	proton affinity (kJ/mol)
Cc1ccc(C(C)C)[nH+]c1	N	966.2

## CCc1ccc(C(C)=O)[nH]1

ion formed	atom	proton affinity (kJ/mol)
CCc1ccc(C(C)=[OH+])[nH]1	O	917.2

## Nc1ccncc1CO

ion formed	atom	proton affinity (kJ/mol)
Nc1cc[nH+]cc1CO	N	987.3
[NH3+]c1ccncc1CO	N	874.4

## C=CC(CN)SC=Cc1ccc(C#N)cc1

ion formed	atom	proton affinity (kJ/mol)
C=CC(C[NH3+])SC=Cc1ccc(C#N)cc1	N	928.8
C=CC(CN)[SH+]C=Cc1ccc(C#N)cc1	S	862.3
C=CC(CN)SC=Cc1ccc(C#[NH+])cc1	N	846.1